Vibrations, computed (isolated molecules, harmonic)

C[C@@H]1CC[C@@H]2NC[C@@H](C=O)NC[C@@H]12, C10H18N2O:

Vibrational wavenumbers, cm⁻¹: 42, 68, 122, 137, 172, 200, 230, 238, 260, 294, 302, 352, 434, 461, 475, 490, 527, 560, 642, 729, 734, 763, 800, 848, 858, 907, 910, 926, 961, 995, 1014, 1029, 1049, 1057, 1083, 1091, 1129, 1138, 1158, 1169, 1189, 1202, 1222, 1234, 1246, 1271, 1287, 1298, 1320, 1322, 1328, 1352, 1360, 1371, 1375, 1388, 1403, 1408, 1416, 1422, 1477, 1494, 1502, 1506, 1508, 1511, 1513, 1519, 1774, 2913, 2943, 2955, 2974, 2999, 3025, 3030, 3030, 3046, 3053, 3064, 3083, 3090, 3099, 3106, 3111, 3497, 3519
Zero-point energy: 730 kJ/mol
Entropy at 298.15 K (vibrations below 60 cm^-1 counted as 60): 456.3 J/(mol K)
Rotational constants (GHz): 1.563, 0.498, 0.403

C[C@@H]1CC[C@@H]2NC[C@@H](C=O)NC[C@H]12, C10H18N2O:

Vibrational wavenumbers, cm⁻¹: 58, 70, 140, 179, 191, 205, 245, 262, 298, 320, 321, 391, 397, 450, 463, 529, 556, 606, 692, 708, 742, 764, 793, 833, 847, 868, 911, 945, 960, 984, 1005, 1028, 1055, 1059, 1076, 1090, 1104, 1122, 1144, 1150, 1213, 1220, 1230, 1232, 1258, 1283, 1299, 1309, 1316, 1332, 1337, 1352, 1371, 1378, 1380, 1386, 1408, 1417, 1419, 1432, 1485, 1489, 1490, 1494, 1500, 1504, 1511, 1519, 1779, 2885, 2928, 2961, 2971, 3007, 3030, 3034, 3036, 3043, 3051, 3067, 3073, 3091, 3103, 3108, 3116, 3531, 3549
Zero-point energy: 733 kJ/mol
Entropy at 298.15 K (vibrations below 60 cm^-1 counted as 60): 447.3 J/(mol K)
Rotational constants (GHz): 1.790, 0.476, 0.425